# Tautomers (calculated, gas phase, 298.15 K, ±0.03 eV)

tautomer A: tautomer B; ΔH (A to B) (eV); ΔG (A to B) (eV)
CN(C)C1CCCC(Cc2ncco2)C1Cc1cnno1: CN(C)C1CCCC(C=C2NC=CO2)C1Cc1cnno1; 0.934; 0.926
CN(C)C1CCc2n[nH]c(C(F)F)c21: CN(C)C1CCc2[nH]nc(C(F)F)c21; -0.036; -0.035
CN(C)C1CSCC(C(=O)NC2CCCC2)C1: CN(C)C1CSCC(=C(O)NC2CCCC2)C1; 1.125; 1.133
CN(C)C1CSCC(C(=O)NC2CCCC2)C1: CN(C)C1CSCC(C(O)=NC2CCCC2)C1; 0.635; 0.636
CN(C)C1NC2CCNC2(NC(=O)c2ccccc2)CS1: CN(C)C1NC2CCNC2(N=C(O)c2ccccc2)CS1; 0.384; 0.411
CN(C)CC(=NO)c1cc[nH]c1: CN(C)CC(N=O)c1cc[nH]c1; 0.877; 0.840
CN(C)CC(=NO)c1cc[nH]c1: CN(C)CC(NO)=C1C=CN=C1; 0.940; 0.936
CN(C)CC(=O)C1CCCN1: CN(C)CC(O)=C1CCCN1; 0.143; 0.139
CN(C)CC(=O)C1CCCN1: CN(C)C=C(O)C1CCCN1; 0.284; 0.272